Geometry of O[C@@H](O[C@H]1CC[C@@H]2SC[C@@]2(C(F)(F)F)C1)c1cn[nH]c1Cl, C12H14ClF3N2O2S (computed, gas phase, Å, at the energy minimum)

35
O[C@@H](O[C@H]1CC[C@@H]2SC[C@@]2(C(F)(F)F)C1)c1cn[nH]c1Cl C12H14ClF3N2O2S
O -2.6044 0.7888 1.4310
C -2.2550 1.4319 0.2313
O -0.8720 1.6627 0.1382
C -0.0571 0.4828 0.1023
C 0.7600 0.5464 -1.1999
C 1.9909 -0.3819 -1.2792
C 2.7085 -0.1233 0.0179
S 4.2958 -0.7536 0.7026
C 3.2050 -0.4240 2.1622
C 1.9382 -0.5160 1.2783
C 1.4247 -1.9559 1.3689
F 2.3545 -2.8946 1.2134
F 0.8901 -2.1431 2.5895
F 0.4559 -2.2338 0.4833
C 0.7615 0.4500 1.4089
C -2.7930 0.5825 -0.8739
C -3.4017 -0.6896 -0.8111
N -3.7490 -1.1407 -2.0108
N -3.3698 -0.1654 -2.8571
C -2.8008 0.8764 -2.2178
Cl -2.2418 2.2435 -3.0614
H -2.3558 1.3721 2.1521
H -2.6826 2.4354 0.1873
H -0.7082 -0.3867 0.0750
H 1.1044 1.5779 -1.3049
H 0.0787 0.3576 -2.0303
H 1.7139 -1.4280 -1.3943
H 2.5982 -0.0978 -2.1383
H 2.8205 0.9624 0.0921
H 3.2969 -1.1458 2.9681
H 3.3605 0.5871 2.5332
H 0.0969 0.2078 2.2380
H 1.1643 1.4495 1.5806
H -3.5954 -1.2783 0.0679
H -3.5330 -0.2565 -3.8430

Rotational constants (GHz): 0.502, 0.155, 0.144